Electron affinities of radicals (calculated, isolated molecules, 298.15 K, ±0.5 kcal/mol):

| radical | anion | electron affinity (kcal/mol) |
| --- | --- | --- |
| O=C(O)[C]1CCCCC1CO | O=C(O)[C-]1CCCCC1CO | 47.0 |
| O=C(O)[C]1CCCCC1C(=O)O | O=C(O)[C-]1CCCCC1C(=O)O | 53.9 |
| [O]C(=O)C1CCCCC1Br | O=C([O-])C1CCCCC1Br | 83.6 |
| [O]C(=O)C1CCCCC1CO | O=C([O-])C1CCCCC1CO | 89.0 |
| [O]C(=O)C1CCCCC1C(=O)O | O=C([O-])C1CCCCC1C(=O)O | 99.6 |